Calculated conformers (gas phase, atoms numbered as in the SMILES, hydrogens last, machine-learned potential, ±0.1 kcal/mol)

**N/C=N\OC(=O)CC(F)F**

{"conformer": "1", "shape": "H11-N1-C2-N3 -167°; C2-N3-O4-C5 178°; N3-O4-C5-O6 178°; O4-C5-C7-C8 -173°; C5-C7-C8-F9 74°", "energy_above_the_lowest_kcal_per_mol": 0.00}
{"conformer": "2", "shape": "H11-N1-C2-N3 170°; C2-N3-O4-C5 -179°; N3-O4-C5-O6 177°; O4-C5-C7-C8 -72°; C5-C7-C8-F9 -174°", "energy_above_the_lowest_kcal_per_mol": 0.88}
{"conformer": "3", "shape": "H11-N1-C2-N3 163°; C2-N3-O4-C5 -161°; N3-O4-C5-O6 6°; O4-C5-C7-C8 -135°; C5-C7-C8-F9 -173°", "energy_above_the_lowest_kcal_per_mol": 1.19}
{"conformer": "4", "shape": "H11-N1-C2-N3 -15°; C2-N3-O4-C5 148°; N3-O4-C5-O6 -6°; O4-C5-C7-C8 114°; C5-C7-C8-F9 176°", "energy_above_the_lowest_kcal_per_mol": 1.31}
{"conformer": "5", "shape": "H11-N1-C2-N3 13°; C2-N3-O4-C5 176°; N3-O4-C5-O6 -2°; O4-C5-C7-C8 150°; C5-C7-C8-F9 -71°", "energy_above_the_lowest_kcal_per_mol": 1.32}

**N/C=N/OC(=O)CC(N)=O**

{"conformer": "1", "shape": "H11-N1-C2-N3 154°; C2-N3-O4-C5 172°; N3-O4-C5-O6 -3°; O4-C5-C7-C8 144°; C5-C7-C8-N9 33°; hydrogen bond N9-H···O6 2.00 Å", "energy_above_the_lowest_kcal_per_mol": 0.00}
{"conformer": "2", "shape": "H11-N1-C2-N3 -153°; C2-N3-O4-C5 -172°; N3-O4-C5-O6 0°; O4-C5-C7-C8 146°; C5-C7-C8-N9 32°; hydrogen bond N9-H···O6 1.99 Å", "energy_above_the_lowest_kcal_per_mol": 0.11}
{"conformer": "3", "shape": "H11-N1-C2-N3 -154°; C2-N3-O4-C5 -176°; N3-O4-C5-O6 -179°; O4-C5-C7-C8 176°; C5-C7-C8-N9 10°; hydrogen bond N9-H···O6 1.93 Å", "energy_above_the_lowest_kcal_per_mol": 0.73}
{"conformer": "4", "shape": "H11-N1-C2-N3 -154°; C2-N3-O4-C5 177°; N3-O4-C5-O6 -172°; O4-C5-C7-C8 -87°; C5-C7-C8-N9 -36°", "energy_above_the_lowest_kcal_per_mol": 2.20}

**N/C=N\OC(=O)CC(N)=O**

{"conformer": "1", "shape": "H11-N1-C2-N3 10°; C2-N3-O4-C5 -92°; N3-O4-C5-O6 1°; O4-C5-C7-C8 -87°; C5-C7-C8-N9 -158°; hydrogen bond N1-H···O10 1.97 Å", "energy_above_the_lowest_kcal_per_mol": 0.00}
{"conformer": "2", "shape": "H11-N1-C2-N3 -10°; C2-N3-O4-C5 179°; N3-O4-C5-O6 -179°; O4-C5-C7-C8 177°; C5-C7-C8-N9 10°; hydrogen bond N9-H···O6 1.94 Å", "energy_above_the_lowest_kcal_per_mol": 0.23}
{"conformer": "3", "shape": "H11-N1-C2-N3 -164°; C2-N3-O4-C5 169°; N3-O4-C5-O6 -4°; O4-C5-C7-C8 135°; C5-C7-C8-N9 38°; hydrogen bond N9-H···O6 2.03 Å", "energy_above_the_lowest_kcal_per_mol": 0.60}
{"conformer": "4", "shape": "H11-N1-C2-N3 -166°; C2-N3-O4-C5 -175°; N3-O4-C5-O6 3°; O4-C5-C7-C8 -139°; C5-C7-C8-N9 -35°; hydrogen bond N9-H···O6 2.01 Å", "energy_above_the_lowest_kcal_per_mol": 0.67}